Electron affinities of radicals (computed, gas phase, 298.15 K, ±0.5 kcal/mol)

radical: anion; electron affinity (kcal/mol)
CSC1CC[C](C=O)C1: CSC1CC[C-](C=O)C1; 38.7
CSC1CCC(C[O])C1: CSC1CCC(C[O-])C1; 49.7